# Electron affinities of radicals, computed (isolated molecules, 298.15 K, ±0.6 kcal/mol)

radical: anion | electron affinity (kcal/mol)
Cc1ccc(F)cc1[S]: Cc1ccc(F)cc1[S-] | 60.1
CC=Cc1cccc([O])c1: CC=Cc1cccc([O-])c1 | 53.2
O=C1OC(c2ccccc2)C[C]1S: O=C1OC(c2ccccc2)C[C-]1S | 44.8
O=C1OC(c2ccccc2)CC1[S]: O=C1OC(c2ccccc2)CC1[S-] | 65.1
[CH2]C(=O)OCC(=O)Nc1cccc(F)c1: [CH2-]C(=O)OCC(=O)Nc1cccc(F)c1 | 62.6
CC(=O)OCC(=O)[N]c1cccc(F)c1: CC(=O)OCC(=O)[N-]c1cccc(F)c1 | 72.4
[CH2]C(=O)Oc1ccc(C(C)C)nc1: [CH2-]C(=O)Oc1ccc(C(C)C)nc1 | 53.0
C#CCB[CH]C#N: C#CCB[CH-]C#N | 72.1